## Computed conformers (gas phase, atoms numbered as in the SMILES, hydrogens last, ±0.4 kJ/mol)

### CN1N[C@@H](/N=C\c2cncc(B(O)O)c2C#N)C[C@@H]1CCO

conformer: shape | ΔE (kJ/mol)
1: N3-C4-N5-C6 -47°; N5-C6-C7-C8 -57°; C10-C11-B12-O13 -1°; C11-B12-O13-H31 180°; C11-B12-O14-H32 0°; hydrogen bond O14-H···N17 2.27 Å | 0.00
2: N3-C4-N5-C6 -165°; N5-C6-C7-C8 79°; C10-C11-B12-O13 2°; C11-B12-O13-H31 -180°; C11-B12-O14-H32 0°; hydrogen bond O14-H···N17 2.26 Å | 1.59
3: N3-C4-N5-C6 -100°; N5-C6-C7-C8 45°; C10-C11-B12-O13 -179°; C11-B12-O13-H31 180°; C11-B12-O14-H32 -180° | 15.61
4: N3-C4-N5-C6 -117°; N5-C6-C7-C8 111°; C10-C11-B12-O13 177°; C11-B12-O13-H31 180°; C11-B12-O14-H32 180° | 20.04

### CN1NC[C@@]2(C(=O)NC3CCC3)SC[C@@H](F)[C@H]12

1: C4-C5-C6-O7 84°; C5-C6-N8-C9 176°; C6-N8-C9-C10 -128° | 0.00
2: C4-C5-C6-O7 87°; C5-C6-N8-C9 178°; C6-N8-C9-C10 55° | 2.87
3: C4-C5-C6-O7 -24°; C5-C6-N8-C9 -179°; C6-N8-C9-C10 53°; hydrogen bond N3-H···O7 2.18 Å | 3.28
4: C4-C5-C6-O7 -21°; C5-C6-N8-C9 -179°; C6-N8-C9-C10 -172°; hydrogen bond N3-H···O7 2.20 Å | 4.41
5: C4-C5-C6-O7 -22°; C5-C6-N8-C9 -177°; C6-N8-C9-C10 76°; hydrogen bond N3-H···O7 2.20 Å | 6.39

### CN1c2snc(C=O)c2CC[C@@H]1C(C)(C)C

1: N5-C6-C7-O8 -179°; C11-C12-C13-C14 167° | 0.00
2: N5-C6-C7-O8 178°; C11-C12-C13-C14 162° | 18.69
3: N5-C6-C7-O8 0°; C11-C12-C13-C14 167° | 22.63

### CNC#C[C@@H](NCc1cocn1)B(O)O

1: C4-C5-N6-C7 52°; C5-N6-C7-C8 168°; N6-C7-C8-C9 116°; C4-C5-B13-O14 29°; C5-B13-O14-H26 -6°; hydrogen bond O15-H···N6 2.24 Å | 0.00
2: C4-C5-N6-C7 52°; C5-N6-C7-C8 171°; N6-C7-C8-C9 114°; C4-C5-B13-O14 29°; C5-B13-O14-H26 -6°; hydrogen bond O15-H···N6 2.24 Å | 0.04
3: C4-C5-N6-C7 -52°; C5-N6-C7-C8 -57°; N6-C7-C8-C9 118°; C4-C5-B13-O14 73°; C5-B13-O14-H26 -2°; hydrogen bond O15-H···N6 2.17 Å | 3.23
4: C4-C5-N6-C7 -71°; C5-N6-C7-C8 180°; N6-C7-C8-C9 103°; C4-C5-B13-O14 13°; C5-B13-O14-H26 -4° | 8.97
5: C4-C5-N6-C7 -55°; C5-N6-C7-C8 -71°; N6-C7-C8-C9 -110°; C4-C5-B13-O14 75°; C5-B13-O14-H26 -3°; hydrogen bond O15-H···N6 2.18 Å | 11.64

### CNC#C[C@@H]1[C@@H](C(C)=O)C[C@@H](N)C[C@@H]1S(=O)(=O)COC

1: C5-C6-C7-C8 179°; C10-C11-N12-H33 -72°; C13-C14-S15-O16 55°; C14-S15-C18-O19 62°; S15-C18-O19-C20 84°; C4 on C5 axial; C7 on C6 axial; N12 on C11 axial; S15 on C14 equatorial | 0.00
2: C5-C6-C7-C8 -175°; C10-C11-N12-H33 78°; C13-C14-S15-O16 56°; C14-S15-C18-O19 -100°; S15-C18-O19-C20 -79°; C4 on C5 axial; C7 on C6 axial; N12 on C11 axial; S15 on C14 equatorial | 7.46
3: C5-C6-C7-C8 -115°; C10-C11-N12-H33 -175°; C13-C14-S15-O16 150°; C14-S15-C18-O19 -75°; S15-C18-O19-C20 -85°; C4 on C5 equatorial; C7 on C6 equatorial; N12 on C11 equatorial; S15 on C14 axial | 7.87
4: C5-C6-C7-C8 -23°; C10-C11-N12-H33 -45°; C13-C14-S15-O16 -167°; C14-S15-C18-O19 57°; S15-C18-O19-C20 175°; C4 on C5 axial; C7 on C6 axial; N12 on C11 axial; S15 on C14 equatorial | 10.13
5: C5-C6-C7-C8 -28°; C10-C11-N12-H33 -161°; C13-C14-S15-O16 -167°; C14-S15-C18-O19 -150°; S15-C18-O19-C20 -68°; C4 on C5 axial; C7 on C6 axial; N12 on C11 axial; S15 on C14 equatorial | 14.43

### CNC#C[C@@H]1[C@@H](C(C)=O)C[C@H](N)C[C@H]1S(=O)(=O)COC

1: C5-C6-C7-C8 39°; C10-C11-N12-H33 58°; C13-C14-S15-O16 80°; C14-S15-C18-O19 53°; S15-C18-O19-C20 85°; C4 on C5 equatorial; C7 on C6 equatorial; N12 on C11 axial; S15 on C14 equatorial | 0.00
2: C5-C6-C7-C8 -118°; C10-C11-N12-H33 62°; C13-C14-S15-O16 76°; C14-S15-C18-O19 55°; S15-C18-O19-C20 85°; C4 on C5 equatorial; C7 on C6 equatorial; N12 on C11 axial; S15 on C14 equatorial | 1.98
3: C5-C6-C7-C8 41°; C10-C11-N12-H33 177°; C13-C14-S15-O16 81°; C14-S15-C18-O19 141°; S15-C18-O19-C20 70°; C4 on C5 equatorial; C7 on C6 equatorial; N12 on C11 axial; S15 on C14 equatorial | 11.50
4: C5-C6-C7-C8 48°; C10-C11-N12-H33 174°; C13-C14-S15-O16 59°; C14-S15-C18-O19 -81°; S15-C18-O19-C20 -86° | 26.47
5: C5-C6-C7-C8 42°; C10-C11-N12-H33 63°; C13-C14-S15-O16 78°; C14-S15-C18-O19 59°; S15-C18-O19-C20 86° | 26.94